# Reaction enthalpies from bond strengths, calculated (isolated molecules, 298.15 K, bond dissociation enthalpies in kJ/mol, ±2 kJ/mol)

N#CC(O)COc1ccccc1 + Cl → N#CC(O)COc1ccccc1Cl + [H][H]: ΔH 69.2 kJ/mol
  broken: C-H in N#CC(O)COc1ccccc1 471.3, Cl-H in Cl 431.1
  formed: C-Cl in N#CC(O)COc1ccccc1Cl 397.8, H-H in [H][H] 435.4

N#CC(O)CS + [H][H] → C#N + OCCS: ΔH -16.5 kJ/mol
  broken: C-C in N#CC(O)CS 470.3, H-H in [H][H] 435.4
  formed: C-H in C#N 528.3, C-H in OCCS 393.9